**Acidities (computed, isolated molecules, 298.15 K, ±2 kJ/mol)**

**C#CCOc1cccc(S)c1**

{"ion_formed": "C#CCOc1cccc([S-])c1", "atom": "S", "deprotonation_enthalpy_kj_per_mol": 1410.4}
{"ion_formed": "[C-]#CCOc1cccc(S)c1", "atom": "C", "deprotonation_enthalpy_kj_per_mol": 1533.4}

**CCc1cccc(NCC2CC2)c1**

{"ion_formed": "CCc1cccc([N-]CC2CC2)c1", "atom": "N", "deprotonation_enthalpy_kj_per_mol": 1516.3}